## Tautomeric equilibria (computed, gas phase, 298.15 K, ±1.4 to 4 kJ/mol)

| tautomer A | tautomer B | ΔH (A to B) (kJ/mol) | ΔG (A to B) (kJ/mol) | B at equilibrium (%) |
| --- | --- | --- | --- | --- |
| CC#CC=C(O)C(=O)COC | CC#CCC(=O)C(=O)COC | 9.5 | 7.0 | 6 |
| CC#CC=C(O)C(O)=COC | CC#CCC(=O)C(=O)COC | -10.6 | -11.4 | >99 |
| CC#CCC(=O)C(O)=COC | CC#CCC(=O)C(=O)COC | 6.4 | 3.1 | 22 |
| C#CCN=C(O)OCS(C)(=O)=O | C#CCNC(=O)OCS(C)(=O)=O | -79.5 | -80.1 | >99 |
| FC1=C(C(F)(F)F)N=NC1=CCc1cccc2c1CNCC2 | Fc1c(C=Cc2cccc3c2CNCC3)n[nH]c1C(F)(F)F | -96.8 | -97.2 | >99 |
| Fc1c(C(F)(F)F)n[nH]c1C=Cc1cccc2c1CNCC2 | Fc1c(C=Cc2cccc3c2CNCC3)n[nH]c1C(F)(F)F | 2.0 | 2.4 | 27 |
| CC(=O)NC1CCC(O)=C(Br)C1 | CC(=O)NC1CCC(=O)C(Br)C1 | -22.3 | -22.1 | >99 |
| CC(O)=NC1CCC(=O)C(Br)C1 | CC(=O)NC1CCC(=O)C(Br)C1 | -57.0 | -58.2 | >99 |
| C=C(O)NC1CC=C(O)C(Br)C1 | CC(=O)NC1CCC(=O)C(Br)C1 | -136.3 | -142.1 | >99 |
| C=C(O)NC1CCC(=O)C(Br)C1 | CC(=O)NC1CCC(=O)C(Br)C1 | -100.4 | -104.4 | >99 |
| C=CCC(N=O)C(F)F | C=CCC(=NO)C(F)F | -70.3 | -68.5 | >99 |
| COCOC(O)=CCN | COCOC(=O)CCN | -89.9 | -91.3 | >99 |
| C=CC1CCCC(=C(O)N=[N+]=[N-])C1 | C=CC1CCCC(C(=O)N=[N+]=[N-])C1 | -85.5 | -86.0 | >99 |
| CP(C)c1cc(-c2ccccc2)n[nH]1 | CP(C)c1cc(-c2ccccc2)[nH]n1 | 7.5 | 8.1 | 4 |
| N#CC1=C(O)NC1 | N#CC1CNC1=O | -96.6 | -97.6 | >99 |
| N#CC1CN=C1O | N#CC1CNC1=O | -64.8 | -66.3 | >99 |
| C=C(O)Oc1ccc2ccc(CN)cc2n1 | CC(=O)Oc1ccc2ccc(CN)cc2n1 | -83.2 | -87.4 | >99 |
| CN(C)COC(=O)CC(=N)O | CN(C)COC(=O)CC(N)=O | -55.3 | -54.0 | >99 |
| CN(C)COC(=O)C=C(N)O | CN(C)COC(=O)CC(N)=O | -31.8 | -34.2 | >99 |
| CN(C)COC(O)=CC(=N)O | CN(C)COC(=O)CC(N)=O | -115.2 | -118.6 | >99 |
| CN(C)COC(O)=CC(N)=O | CN(C)COC(=O)CC(N)=O | -42.1 | -43.5 | >99 |
| C=CC=C(O)COC | C=CCC(=O)COC | -13.3 | -18.4 | >99 |
| CC=CC(O)=COC | C=CCC(=O)COC | -4.8 | -7.3 | 95 |
| C=CCC(O)=COC | C=CCC(=O)COC | -30.2 | -32.2 | >99 |
| CC=CC(=O)COC | C=CCC(=O)COC | 16.0 | 14.5 | <1 |